Computed deprotonation enthalpies of CCc1cscc1S (isolated molecules, 298.15 K, ±0.5 kcal/mol)

ion formed     atom  deprotonation enthalpy (kcal/mol)
CCc1cscc1[S-]  S     338.0